# Reaction enthalpies from bond strengths, computed (isolated molecules, 298.15 K, bond dissociation enthalpies in kJ/mol, from a machine-learned potential, ±2 kJ/mol)

CCc1c[nH]c2cc(OC(C)=O)ccc12 + OO -> CC(=O)Oc1ccc2c(C(C)O)c[nH]c2c1 + O
Broken: C-H in CCc1c[nH]c2cc(OC(C)=O)ccc12 363.4, O-O in OO 209.5
Formed: C-O in CC(=O)Oc1ccc2c(C(C)O)c[nH]c2c1 348.9, H-O in O 496.4
ΔH = 572.9 - 845.3 = -272.4 kJ/mol

C#CC1CCCC(CN)N1 + N -> NN + C#CC1CCCC(C)N1
Broken: N-C in C#CC1CCCC(CN)N1 368.2, N-H in N 448.6
Formed: N-N in NN 273.5, C-H in C#CC1CCCC(C)N1 429.6
ΔH = 816.8 - 703.1 = 113.7 kJ/mol

N=CCCCO + Br -> N=CCCBr + CO
Broken: C-C in N=CCCCO 372.0, Br-H in Br 364.7
Formed: C-Br in N=CCCBr 296.2, C-H in CO 401.6
ΔH = 736.7 - 697.8 = 38.9 kJ/mol

CS(=O)(=O)c1c[nH]c2cc(C(F)(F)F)ccc12 + OO -> CS(=O)(=O)O + Oc1c[nH]c2cc(C(F)(F)F)ccc12
Broken: S-C in CS(=O)(=O)c1c[nH]c2cc(C(F)(F)F)ccc12 382.3, O-O in OO 209.5
Formed: S-O in CS(=O)(=O)O 378.3, C-O in Oc1c[nH]c2cc(C(F)(F)F)ccc12 472.2
ΔH = 591.8 - 850.5 = -258.7 kJ/mol

CC(=O)C(N)C(=O)NCc1ccccc1 + N -> NC(=O)C(N)C(=O)NCc1ccccc1 + C
Broken: C-C in CC(=O)C(N)C(=O)NCc1ccccc1 371.1, N-H in N 448.6
Formed: C-N in NC(=O)C(N)C(=O)NCc1ccccc1 444.7, C-H in C 438.0
ΔH = 819.7 - 882.7 = -63.0 kJ/mol

C#CCOC(=N)CC(=O)OC + [H][H] -> C#CC + COC(=O)CC(=N)O
Broken: C-O in C#CCOC(=N)CC(=O)OC 279.6, H-H in [H][H] 435.4
Formed: C-H in C#CC 382.9, O-H in COC(=O)CC(=N)O 425.7
ΔH = 715.0 - 808.6 = -93.6 kJ/mol

OCCc1c[nH]c2ccccc12 + S -> Sc1c[nH]c2ccccc12 + CCO
Broken: C-C in OCCc1c[nH]c2ccccc12 468.0, S-H in S 380.5
Formed: C-S in Sc1c[nH]c2ccccc12 399.2, C-H in CCO 426.3
ΔH = 848.5 - 825.5 = 23.0 kJ/mol

CSCOC(=O)c1cccc(SC)c1 + CCl -> C + CSc1cccc(C(=O)OCSCCl)c1
Broken: H-C in CSCOC(=O)c1cccc(SC)c1 398.1, C-Cl in CCl 349.7
Formed: H-C in C 438.0, C-Cl in CSc1cccc(C(=O)OCSCCl)c1 321.7
ΔH = 747.8 - 759.7 = -11.9 kJ/mol